Geometry (computed, gas phase, Å, at the energy minimum)

25
C7H15FOSi
H 2.112 0.400 -1.392
F -1.896 -0.001 0.835
C -1.446 2.282 -1.417
C 0.183 -1.136 0.877
C -0.765 -0.304 0.035
H -1.137 -0.918 -0.791
C 0.643 2.291 0.827
Si -0.059 1.335 -0.614
H 0.445 -0.581 1.781
O -0.416 -3.437 0.197
H -0.117 2.449 1.593
H -1.093 3.243 -1.793
H 1.677 1.846 -2.297
H 1.001 3.269 0.503
C 0.410 -3.666 1.344
H -2.246 2.470 -0.702
H -1.337 -2.429 1.810
H 1.481 1.766 1.286
H 1.100 -1.312 0.310
H -1.869 1.729 -2.256
H 0.094 -4.486 1.975
C -0.412 -2.463 1.247
H 1.474 -3.590 1.159
C 1.279 0.932 -1.854
H 0.893 0.312 -2.664

Structure: C[Si](C)(C)[C@H](F)C[C@@H]1CO1

31
C11H17FOSi
C 0.938 -0.390 1.823
C -1.776 0.782 -0.317
H 3.233 -2.591 2.061
H 1.574 0.540 -1.273
C 3.513 -1.875 1.288
H 3.145 -0.225 -1.516
H 1.589 0.145 2.524
H 0.169 -2.180 -0.888
F 0.324 -1.418 2.566
C -2.429 0.195 -1.403
H -2.148 -0.806 -1.698
Si 1.994 -1.190 0.447
H 4.157 -2.390 0.574
H 1.680 -3.080 -1.097
O -0.813 0.019 0.272
C -3.767 2.185 -1.676
H -1.631 2.535 0.933
H 4.102 -1.085 1.757
C 2.457 0.157 -0.760
H 2.952 0.992 -0.261
C -3.117 2.758 -0.595
C -2.119 2.067 0.093
H -3.916 0.434 -2.915
H 0.378 1.514 1.061
H -4.537 2.729 -2.202
C -0.113 0.584 1.368
H 0.716 -3.293 0.367
H -0.805 0.802 2.187
H -3.380 3.756 -0.272
C 1.048 -2.564 -0.373
C -3.416 0.895 -2.075

Structure: C[Si](C)(C)[C@H](F)COc1ccccc1

30
C11H16F2Si
C 1.142 -1.314 1.440
H -2.307 -3.028 1.643
C 1.060 -1.242 -1.078
H 1.929 1.496 0.585
H -0.965 3.629 -1.780
F -1.199 -2.504 3.912
H -1.655 2.231 0.812
H 1.406 3.136 0.213
H 1.096 -2.117 -1.732
H -0.966 0.665 1.258
H -2.221 0.758 0.022
H -1.306 -2.487 -0.570
C -0.773 -2.244 0.338
F -0.934 -0.665 -2.253
C 1.549 2.140 -0.209
H 0.866 0.089 -2.729
C 0.472 -1.616 0.256
C -0.651 -2.216 2.719
C -0.714 2.659 -2.211
C 0.309 -0.142 -1.814
C 0.589 -1.608 2.683
H 2.115 -0.840 1.396
H 2.316 2.218 -0.981
H -1.617 2.250 -2.667
Si -0.060 1.495 -0.908
C -1.344 -2.546 1.568
H 0.017 2.823 -3.003
H 2.089 -0.904 -0.940
C -1.341 1.260 0.425
H 1.102 -1.377 3.604

Structure: C[Si](C)(C)[C@H](F)Cc1ccc(F)cc1

22
C6H13FOSi
C -0.232 -1.988 -0.172
C 1.545 -0.611 1.908
H 0.219 -0.125 -2.437
C 0.210 0.866 -1.983
O -2.146 0.691 -1.621
C -1.212 1.377 -1.953
F 0.922 1.715 -2.832
Si 0.168 -0.371 0.668
H 2.431 -1.043 1.440
H 0.628 -2.379 -0.719
H -0.524 -2.740 0.563
H -2.189 0.382 0.877
H -1.130 1.303 1.950
H -1.333 2.434 -2.243
H 0.820 1.867 -0.196
C 0.845 0.855 -0.612
H 1.232 -1.281 2.711
H 1.900 0.606 -0.757
H 1.836 0.337 2.363
H -1.059 -1.866 -0.872
C -1.330 0.310 1.543
H -1.602 -0.338 2.377

Structure: C[Si](C)(C)C[C@H](F)C=O

24
C6H12F4OSi
H 0.763 2.102 -1.392
H -0.049 -2.072 -2.086
H -2.057 0.107 0.999
H -1.848 0.255 -3.087
H 0.638 -2.039 -0.468
C -0.239 -1.767 -1.056
H -2.941 -0.047 -1.737
C -1.062 0.513 0.804
C -2.048 0.500 -2.042
F 2.026 -0.453 3.465
C -0.156 -0.005 1.878
F 3.221 0.737 2.124
F -0.652 0.297 3.121
C 0.915 1.030 -1.523
H -0.020 -1.086 1.848
H -1.086 -2.351 -0.691
C 2.165 -0.047 2.208
H 1.803 0.749 -0.959
F 2.399 -1.142 1.471
Si -0.582 0.067 -0.972
O 1.099 0.639 1.752
H -1.129 1.598 0.914
H 1.114 0.848 -2.581
H -2.274 1.566 -1.990

Structure: C[Si](C)(C)C[C@H](F)OC(F)(F)F

32
C11H16FNO2Si
C 0.046 0.644 1.979
H 1.022 -2.570 -2.492
O 3.036 0.171 -4.321
C 1.004 -0.491 1.696
Si -1.630 0.612 1.105
H -2.838 1.598 3.033
H -3.694 1.915 1.525
H -1.810 -1.839 0.707
C -2.386 -1.092 1.254
C -2.706 1.860 1.983
H 0.461 -2.487 -0.063
C 1.322 -1.738 -1.875
H -2.448 -1.411 2.296
H -1.003 2.073 -0.793
H 2.471 1.277 0.266
H -2.264 2.857 1.940
H -2.449 1.136 -1.161
H 0.581 -1.444 2.019
H 0.542 1.588 1.733
H -0.143 0.661 3.057
C 1.014 -1.677 -0.521
O 1.956 -1.698 -4.503
C 2.471 0.394 -1.683
C 2.042 -0.694 -2.430
H -0.860 0.377 -1.254
C -1.465 1.089 -0.692
C 1.406 -0.587 0.250
N 2.370 -0.745 -3.861
H -3.398 -1.096 0.846
H 3.040 1.177 -2.160
C 2.145 0.441 -0.337
F 2.164 -0.302 2.458

Structure: C[Si](C)(C)C[C@H](F)c1ccc([N+](=O)[O-])cc1